# Reaction enthalpies from bond strengths (calculated, gas phase, 298.15 K, bond dissociation enthalpies in kJ/mol, from a machine-learned potential, ±2 kJ/mol)

COCn1cccc1 + BrBr → Brn1cccc1 + COCBr
Broken: N-C in COCn1cccc1 335.0, Br-Br in BrBr 192.5
Formed: N-Br in Brn1cccc1 161.3, C-Br in COCBr 290.0
ΔH = 527.5 - 451.3 = 76.2 kJ/mol

CC(=O)c1ccc(Br)cc1 + Cl → CC(=O)Cl + Brc1ccccc1
Broken: C-C in CC(=O)c1ccc(Br)cc1 411.1, Cl-H in Cl 431.1
Formed: C-Cl in CC(=O)Cl 352.4, C-H in Brc1ccccc1 474.3
ΔH = 842.2 - 826.7 = 15.5 kJ/mol